Molecules relaxed and distorted, calculated positions (Å). Atoms in the order of the SMILES, hydrogens last

CC(=O)O[C@H](CC#N)CP(C)C

Relaxed:
atom,x (Å),y (Å),z (Å)
C1,1.69,-2.46,-2.72
C2,1.03,-2.24,-1.39
O3,0.92,-3.06,-0.51
O4,0.54,-0.98,-1.31
C5,-0.14,-0.65,-0.08
C6,-1.54,-1.27,-0.09
C7,-2.34,-0.76,-1.20
N8,-2.96,-0.34,-2.08
C9,-0.14,0.86,0.01
P10,-0.81,1.48,1.62
C11,0.67,1.22,2.68
C12,-0.62,3.28,1.29
H13,2.48,-1.73,-2.86
H14,0.97,-2.33,-3.51
H15,2.11,-3.47,-2.75
H16,0.41,-1.10,0.74
H17,-2.04,-1.02,0.84
H18,-1.46,-2.35,-0.16
H19,-0.75,1.27,-0.80
H20,0.89,1.22,-0.13
H21,1.57,1.63,2.22
H22,0.81,0.15,2.87
H23,0.50,1.70,3.64
H24,0.38,3.52,0.93
H25,-0.81,3.83,2.21
H26,-1.36,3.59,0.55

3.16 eV higher:
atom,x (Å),y (Å),z (Å)
C1,1.69,-2.46,-2.72
C2,1.03,-2.24,-1.39
O3,0.92,-3.06,-0.51
O4,0.54,-0.98,-1.31
C5,-0.14,-0.65,-0.08
C6,-1.54,-1.27,-0.09
C7,-2.22,-0.84,-1.02
N8,-2.96,-0.34,-2.08
C9,-0.14,0.86,0.01
P10,-0.81,1.48,1.62
C11,0.67,1.22,2.68
C12,-0.62,3.28,1.29
H13,2.48,-1.73,-2.86
H14,0.97,-2.33,-3.51
H15,2.11,-3.47,-2.75
H16,0.41,-1.10,0.74
H17,-2.04,-1.02,0.84
H18,-1.46,-2.35,-0.16
H19,-0.75,1.27,-0.80
H20,0.89,1.22,-0.13
H21,1.57,1.63,2.22
H22,0.81,0.15,2.87
H23,0.50,1.70,3.64
H24,0.38,3.52,0.93
H25,-0.81,3.83,2.21
H26,-1.36,3.59,0.55

O=[N+]([O-])c1ccc(/C(CCF)=N/O)cc1

1.42 eV higher:
atom,x (Å),y (Å),z (Å)
O1,-1.05,4.23,2.43
N2,-1.89,3.21,2.21
O3,-2.94,3.10,2.69
C4,-1.33,2.05,1.42
C5,-0.02,2.10,1.09
C6,0.47,0.96,0.43
C7,-0.28,-0.17,0.13
C8,0.21,-1.35,-0.64
C9,1.58,-1.65,-0.59
C10,2.33,-1.24,-1.98
F11,2.41,0.12,-2.07
N12,-0.69,-2.00,-1.16
O13,-0.11,-3.11,-1.87
C14,-1.64,-0.16,0.63
C15,-2.16,0.92,1.23
H16,0.59,2.97,1.21
H17,1.54,0.99,0.09
H18,2.19,-1.23,0.23
H19,1.77,-2.70,-0.45
H20,3.34,-1.62,-1.95
H21,1.83,-1.76,-2.80
H22,-0.87,-3.54,-2.30
H23,-2.31,-1.00,0.39
H24,-3.18,1.04,1.63

Relaxed:
atom,x (Å),y (Å),z (Å)
O1,-1.08,4.15,2.40
N2,-1.83,3.20,2.22
O3,-2.99,3.15,2.61
C4,-1.31,2.04,1.49
C5,0.00,2.06,1.06
C6,0.50,0.96,0.37
C7,-0.32,-0.15,0.13
C8,0.20,-1.32,-0.61
C9,1.67,-1.66,-0.61
C10,2.36,-1.29,-1.91
F11,2.38,0.09,-2.05
N12,-0.68,-2.03,-1.22
O13,-0.10,-3.12,-1.86
C14,-1.64,-0.14,0.59
C15,-2.15,0.96,1.27
H16,0.62,2.93,1.25
H17,1.51,0.97,0.01
H18,2.17,-1.17,0.22
H19,1.76,-2.74,-0.48
H20,3.39,-1.64,-1.90
H21,1.83,-1.70,-2.77
H22,-0.86,-3.56,-2.25
H23,-2.27,-1.00,0.40
H24,-3.16,0.98,1.63

C=C(COC)CO/C=C\Br

0.15 eV higher:
atom,x (Å),y (Å),z (Å)
C1,-0.93,-1.05,2.06
C2,-0.63,-0.23,1.04
C3,0.71,0.40,0.89
O4,0.54,1.80,0.76
C5,1.73,2.43,0.37
C6,-1.62,0.08,-0.04
O7,-1.07,-0.16,-1.33
C8,-0.83,-1.47,-1.59
C9,0.05,-1.88,-2.50
Br10,1.11,-0.67,-3.48
H11,-1.89,-1.54,2.12
H12,-0.21,-1.25,2.85
H13,1.30,0.19,1.68
H14,1.20,0.01,-0.01
H15,2.52,2.29,1.12
H16,1.52,3.49,0.27
H17,2.09,2.04,-0.59
H18,-2.54,-0.50,0.10
H19,-1.86,1.14,-0.03
H20,-1.41,-2.19,-1.03
H21,0.18,-2.92,-2.74

Relaxed:
atom,x (Å),y (Å),z (Å)
C1,-0.93,-1.05,2.06
C2,-0.63,-0.23,1.04
C3,0.71,0.40,0.89
O4,0.54,1.80,0.76
C5,1.73,2.43,0.37
C6,-1.62,0.08,-0.04
O7,-1.07,-0.16,-1.33
C8,-0.83,-1.47,-1.59
C9,0.05,-1.88,-2.50
Br10,1.11,-0.67,-3.48
H11,-1.89,-1.54,2.12
H12,-0.21,-1.25,2.85
H13,1.35,0.17,1.75
H14,1.20,0.01,-0.01
H15,2.52,2.29,1.12
H16,1.52,3.49,0.27
H17,2.09,2.04,-0.59
H18,-2.54,-0.50,0.10
H19,-1.86,1.14,-0.03
H20,-1.41,-2.19,-1.03
H21,0.18,-2.92,-2.74

C#CCC/C(=N/C)C(=C)C

0.52 eV higher:
atom,x (Å),y (Å),z (Å)
C1,-1.52,1.82,-2.33
C2,-0.39,1.76,-1.89
C3,0.94,1.51,-1.39
C4,1.32,0.03,-1.17
C5,0.41,-0.65,-0.23
N6,-0.20,-1.73,-0.63
C7,-1.07,-2.49,0.35
C8,0.31,-0.07,1.13
C9,1.32,-0.20,1.97
C10,-0.96,0.65,1.46
H11,-2.46,2.03,-2.68
H12,1.10,2.07,-0.45
H13,1.67,1.97,-2.08
H14,1.21,-0.50,-2.24
H15,2.34,-0.08,-0.85
H16,-0.92,-2.16,1.38
H17,-2.12,-2.29,0.04
H18,-0.87,-3.52,0.20
H19,1.31,0.26,2.94
H20,2.25,-0.74,1.69
H21,-1.12,1.44,0.81
H22,-0.87,1.09,2.48
H23,-1.79,-0.02,1.48

Relaxed:
atom,x (Å),y (Å),z (Å)
C1,-1.50,1.87,-2.32
C2,-0.38,1.72,-1.91
C3,0.97,1.50,-1.39
C4,1.30,0.01,-1.22
C5,0.40,-0.69,-0.23
N6,-0.22,-1.73,-0.62
C7,-1.06,-2.45,0.33
C8,0.33,-0.09,1.14
C9,1.36,-0.19,1.98
C10,-0.94,0.65,1.49
H11,-2.49,2.01,-2.70
H12,1.08,2.01,-0.44
H13,1.69,1.95,-2.08
H14,1.22,-0.51,-2.17
H15,2.33,-0.07,-0.87
H16,-0.89,-2.19,1.37
H17,-2.10,-2.28,0.07
H18,-0.87,-3.52,0.20
H19,1.32,0.24,2.97
H20,2.26,-0.72,1.70
H21,-1.12,1.45,0.77
H22,-0.87,1.07,2.49
H23,-1.80,-0.02,1.44

C#C/C=C(/C(C)=O)C1CC1

Relaxed:
atom,x (Å),y (Å),z (Å)
C1,0.83,-2.89,1.13
C2,0.88,-1.83,0.55
C3,1.03,-0.61,-0.17
C4,0.13,0.39,-0.27
C5,0.51,1.60,-1.08
C6,1.85,1.65,-1.77
O7,-0.26,2.53,-1.19
C8,-1.21,0.46,0.34
C9,-2.10,-0.76,0.49
C10,-1.51,-0.11,1.71
H11,0.77,-3.82,1.64
H12,1.98,-0.51,-0.67
H13,1.91,2.59,-2.31
H14,2.67,1.60,-1.05
H15,1.97,0.82,-2.47
H16,-1.73,1.38,0.10
H17,-1.69,-1.71,0.19
H18,-3.15,-0.62,0.29
H19,-2.16,0.47,2.34
H20,-0.72,-0.64,2.21

4.29 eV higher:
atom,x (Å),y (Å),z (Å)
C1,0.78,-2.81,1.18
C2,0.91,-1.89,0.53
C3,1.13,-0.57,-0.07
C4,0.00,0.32,-0.18
C5,0.44,1.71,-1.15
C6,1.89,1.70,-1.83
O7,-0.38,2.53,-1.17
C8,-1.19,0.52,0.39
C9,-2.09,-0.68,0.45
C10,-1.46,-0.26,1.72
H11,0.74,-3.78,1.84
H12,1.99,-0.44,-0.62
H13,1.92,2.50,-2.35
H14,2.72,1.62,-0.92
H15,1.96,0.84,-2.57
H16,-1.71,1.26,0.07
H17,-1.88,-1.69,0.24
H18,-3.24,-0.71,0.25
H19,-2.12,0.30,2.27
H20,-0.60,-0.61,2.25

NC(=O)CN=C=S

1.55 eV higher:
atom,x (Å),y (Å),z (Å)
N1,1.10,-0.08,1.37
C2,0.66,0.96,0.64
O3,0.98,2.12,0.83
C4,-0.28,0.63,-0.51
N5,-0.59,-0.77,-0.61
C6,-1.19,-1.43,-1.16
S7,-2.12,-2.61,-1.99
H8,1.73,0.10,2.13
H9,0.80,-1.01,1.17
H10,0.18,0.98,-1.43
H11,-1.20,1.20,-0.35

Relaxed:
atom,x (Å),y (Å),z (Å)
N1,1.10,-0.08,1.37
C2,0.66,0.96,0.64
O3,0.98,2.12,0.83
C4,-0.28,0.63,-0.51
N5,-0.59,-0.77,-0.61
C6,-1.27,-1.52,-1.24
S7,-2.12,-2.61,-1.99
H8,1.73,0.10,2.13
H9,0.80,-1.01,1.17
H10,0.18,0.98,-1.43
H11,-1.20,1.20,-0.35